Enthalpies of isomers, calculated (gas phase, 298.15 K):

C8H17NSi (±0.2 kcal/mol):

isomer	relative enthalpy (kcal/mol)
C=CC[C@H]1C[N@]1[Si](C)(C)C	0.0
C=CC[C@H]1C[N@@]1[Si](C)(C)C	1.2

C13H14N6O3S (±0.3 kcal/mol):

isomer	relative enthalpy (kcal/mol)
O=S(=O)(c1ncc(C#Cc2nnco2)[nH]1)[C@H]1CC[C@H]2NCN[C@@H]21	13.3
O=S(=O)(c1ncc(C#Cc2nnco2)[nH]1)[C@H]1CC[C@@H]2NCN[C@H]12	1.4
O=S(=O)(c1ncc(C#Cc2nnco2)[nH]1)[C@H]1CC[C@@H]2NCN[C@@H]12	14.2
O=S(=O)(c1ncc(C#Cc2nnco2)[nH]1)[C@H]1CC[C@H]2NCN[C@H]21	0.0

C13H20N5O3PS (±1 kcal/mol):

isomer	relative enthalpy (kcal/mol)
C[C@H](O)c1n[nH]c2c1[C@@](NO)(OCc1cnsn1)[C@@H](P(C)C)C2	6.3
C[P@](CCC[C@@H]1CCCN1C#N)[C@@H](NO)OC(=O)c1ncsn1	0.0